Conformers of CC(C)(C)C/C=N/CC(=O)O, calculated (isolated molecules, atoms numbered as in the SMILES, hydrogens last, ±0.004 eV):

conformer	shape	relative energy (eV)
1	C1-C2-C5-C6 60°; C2-C5-C6-N7 111°; C6-N7-C8-C9 138°; N7-C8-C9-O10 -167°; C8-C9-O11-H26 -3°; hydrogen bond O11-H···N7 1.95 Å	0.000
2	C1-C2-C5-C6 180°; C2-C5-C6-N7 115°; C6-N7-C8-C9 -140°; N7-C8-C9-O10 167°; C8-C9-O11-H26 3°; hydrogen bond O11-H···N7 1.96 Å	0.006
3	C1-C2-C5-C6 64°; C2-C5-C6-N7 -106°; C6-N7-C8-C9 -100°; N7-C8-C9-O10 30°; C8-C9-O11-H26 -177°	0.041
4	C1-C2-C5-C6 -54°; C2-C5-C6-N7 -103°; C6-N7-C8-C9 -88°; N7-C8-C9-O10 28°; C8-C9-O11-H26 -177°	0.042